Calculated heats of reaction (isolated molecules, 298.15 K, ±0.7 kcal/mol):

reaction: type; heat of reaction (kcal/mol); Gibbs energy of reaction (kcal/mol); log10 K
CP(C)c1cc(S(=O)(=O)c2nc(C(F)F)cc(Cl)c2Br)on1 + nitric acid, O[N+](=O)[O-] -> CP(C)c1noc(S(=O)(=O)c2nc(C(F)F)cc(Cl)c2Br)c1[N+](=O)[O-] + water, O: nitration of the aromatic ring with nitric acid; -20.4; -18.0; 13.2
CP(C)c1cc(S(=O)(=O)c2nc(C(F)F)cc(Cl)c2Br)on1 + chlorine, ClCl -> CP(C)c1cc(S(=O)(=O)c2nc(C(F)(F)Cl)cc(Cl)c2Br)on1 + hydrogen chloride, Cl: chlorination of a saturated carbon; -28.1; -26.9; 19.7
CP(C)c1cc(S(=O)(=O)c2nc(C(F)F)cc(Cl)c2Br)on1 + hydrogen chloride, Cl -> CP(C)c1cc(S(=O)(=O)c2nc(C(F)F)cc(Cl)c2Cl)on1 + hydrogen bromide, Br: exchange of bromine for chlorine; 1.2; 1.0; -0.7
CP(C)c1cc(S(=O)(=O)c2nc(C(F)F)cc(Cl)c2Br)on1 + chlorine, ClCl -> CP(C)c1noc(S(=O)(=O)c2nc(C(F)F)cc(Cl)c2Br)c1Cl + hydrogen chloride, Cl: chlorination of the aromatic ring; -23.5; -22.7; 16.6
CP(C)c1cc(S(=O)(=O)c2nc(C(F)F)cc(Cl)c2Br)on1 + chlorine, ClCl -> CP(C)c1cc(S(=O)(=O)c2nc(C(F)F)c(Cl)c(Cl)c2Br)on1 + hydrogen chloride, Cl: chlorination of the aromatic ring; -22.4; -21.6; 15.8
CP(C)c1cc(S(=O)(=O)c2nc(C(F)F)cc(Cl)c2Br)on1 + nitric acid, O[N+](=O)[O-] -> CP(C)c1cc(S(=O)(=O)c2nc(C(F)F)c([N+](=O)[O-])c(Cl)c2Br)on1 + water, O: nitration of the aromatic ring with nitric acid; -15.4; -14.0; 10.2
CP(C)c1cc(S(=O)(=O)c2nc(C(F)F)cc(Cl)c2Br)on1 + chlorine, ClCl -> CP(CCl)c1cc(S(=O)(=O)c2nc(C(F)F)cc(Cl)c2Br)on1 + hydrogen chloride, Cl: chlorination of a saturated carbon; -26.5; -25.3; 18.5
CP(C)CC(=O)C(=O)CS + chlorine, ClCl -> CP(C)CC(=O)C(=O)C(S)Cl + hydrogen chloride, Cl: chlorination of a saturated carbon; -24.2; -23.6; 17.3
CP(C)CC(=O)C(=O)CS + hydroxylamine, NO -> CP(C)CC(=NO)C(=O)CS + water, O: oxime formation; -13.4; -12.2; 9.0
CP(C)CC(=O)C(=O)CS + water, O -> CP(C)CC(O)(O)C(=O)CS: hydration of the carbonyl group; -6.5; 4.4; -3.2
CP(C)CC(=O)C(=O)CS + methane, C -> CCS + CP(C)CC(=O)C=O: exchange of groups with methane; 9.4; 6.8; -5.0
CP(C)CC(=O)C(=O)CS + methylamine, CN -> CN=C(CP(C)C)C(=O)CS + water, O: imine formation with methylamine; -4.6; -3.5; 2.5
CP(C)CC(=O)C(=O)CS + hydroxylamine, NO -> CP(C)CC(=O)C(CS)=NO + water, O: oxime formation; -13.7; -12.2; 9.0
CP(C)CC(=O)C(=O)CS + methanol, CO -> COC(O)(CS)C(=O)CP(C)C: addition of methanol to the carbonyl group; -13.4; -0.3; 0.2
CP(C)CC(=O)C(=O)CS + methylamine, CN -> CN=C(CS)C(=O)CP(C)C + water, O: imine formation with methylamine; -4.1; -3.3; 2.4